## Conformers (calculated, gas phase, atoms numbered as in the SMILES, hydrogens last, ±0.4 kJ/mol)

### C#CCNS(=O)(=O)c1cccc(C2CC2)c1

conformer: shape, ΔE (kJ/mol)
- 1: C2-C3-N4-S5 -88°; C3-N4-S5-O6 178°; N4-S5-C8-C9 84°; C11-C12-C13-C14 -49°, 0.00
- 2: C2-C3-N4-S5 88°; C3-N4-S5-O6 -177°; N4-S5-C8-C9 -80°; C11-C12-C13-C14 -60°, 1.24
- 3: C2-C3-N4-S5 88°; C3-N4-S5-O6 -176°; N4-S5-C8-C9 99°; C11-C12-C13-C14 -53°, 1.40
- 4: C2-C3-N4-S5 -87°; C3-N4-S5-O6 178°; N4-S5-C8-C9 -99°; C11-C12-C13-C14 -61°, 1.49
- 5: C2-C3-N4-S5 178°; C3-N4-S5-O6 164°; N4-S5-C8-C9 117°; C11-C12-C13-C14 -144°, 2.70

### COC(=O)[C@]1(C)NCNC[C@H]1Sc1cnnnc1

- 1: C1-O2-C3-O4 0°; O2-C3-C5-C6 -87°; C10-C11-S12-C13 -82°; C11-S12-C13-C14 -179°; C3 on C5 axial; C6 on C5 equatorial; S12 on C11 axial, 0.00
- 2: C1-O2-C3-O4 0°; O2-C3-C5-C6 82°; C10-C11-S12-C13 -79°; C11-S12-C13-C14 -3°; C3 on C5 axial; C6 on C5 equatorial; S12 on C11 axial, 0.44
- 3: C1-O2-C3-O4 1°; O2-C3-C5-C6 171°; C10-C11-S12-C13 -151°; C11-S12-C13-C14 -125°; C3 on C5 equatorial; C6 on C5 axial; S12 on C11 equatorial, 6.53
- 4: C1-O2-C3-O4 0°; O2-C3-C5-C6 -20°; C10-C11-S12-C13 -158°; C11-S12-C13-C14 37°; C3 on C5 equatorial; C6 on C5 axial; S12 on C11 equatorial, 7.46
- 5: C1-O2-C3-O4 0°; O2-C3-C5-C6 4°; C10-C11-S12-C13 -102°; C11-S12-C13-C14 -44°; C3 on C5 equatorial; C6 on C5 axial; S12 on C11 equatorial, 10.47

### COC(=O)[C@]1(C)NCNC[C@@H]1Sc1cnnnc1

- 1: C1-O2-C3-O4 0°; O2-C3-C5-C6 -53°; C10-C11-S12-C13 151°; C11-S12-C13-C14 -38°; C3 on C5 equatorial; C6 on C5 axial; S12 on C11 axial, 0.00
- 2: C1-O2-C3-O4 3°; O2-C3-C5-C6 -55°; C10-C11-S12-C13 81°; C11-S12-C13-C14 -127°; C3 on C5 equatorial; C6 on C5 axial; S12 on C11 axial, 4.59
- 3: C1-O2-C3-O4 1°; O2-C3-C5-C6 134°; C10-C11-S12-C13 158°; C11-S12-C13-C14 -32°; C3 on C5 equatorial; C6 on C5 axial; S12 on C11 axial, 4.82
- 4: C1-O2-C3-O4 -4°; O2-C3-C5-C6 7°; C10-C11-S12-C13 -62°; C11-S12-C13-C14 75°; C3 on C5 axial; C6 on C5 equatorial; S12 on C11 equatorial, 10.92
- 5: C1-O2-C3-O4 4°; O2-C3-C5-C6 -53°; C10-C11-S12-C13 -62°; C11-S12-C13-C14 -105°; C3 on C5 equatorial; C6 on C5 axial; S12 on C11 axial, 12.33

### N#CC[C@H](Oc1nnsn1)C(=O)CCCc1cnc[nH]1

- 1: C2-C3-C4-O5 65°; C3-C4-O5-C6 173°; C4-O5-C6-N7 2°; C3-C4-C11-O12 -72°; C4-C11-C13-C14 -130°; hydrogen bond N20-H···N1 2.21 Å, 0.00
- 2: C2-C3-C4-O5 -61°; C3-C4-O5-C6 105°; C4-O5-C6-N7 -174°; C3-C4-C11-O12 5°; C4-C11-C13-C14 -143°, 3.13
- 3: C2-C3-C4-O5 61°; C3-C4-O5-C6 78°; C4-O5-C6-N7 177°; C3-C4-C11-O12 -66°; C4-C11-C13-C14 -169°, 9.78
- 4: C2-C3-C4-O5 -178°; C3-C4-O5-C6 80°; C4-O5-C6-N7 178°; C3-C4-C11-O12 -89°; C4-C11-C13-C14 -162°, 10.42
- 5: C2-C3-C4-O5 64°; C3-C4-O5-C6 163°; C4-O5-C6-N7 2°; C3-C4-C11-O12 -70°; C4-C11-C13-C14 -166°, 11.15

### C=C[C@H](F)C[C@@H](C=C)c1ccc(C)cc1

- 1: C1-C2-C3-F4 -124°; C2-C3-C5-C6 -65°; C3-C5-C6-C7 179°; C5-C6-C7-C8 -116°; C5-C6-C9-C10 -52°, 0.00
- 2: C1-C2-C3-F4 -123°; C2-C3-C5-C6 -180°; C3-C5-C6-C7 67°; C5-C6-C7-C8 -113°; C5-C6-C9-C10 129°, 1.23
- 3: C1-C2-C3-F4 9°; C2-C3-C5-C6 -59°; C3-C5-C6-C7 178°; C5-C6-C7-C8 129°; C5-C6-C9-C10 -51°, 2.57
- 4: C1-C2-C3-F4 7°; C2-C3-C5-C6 -60°; C3-C5-C6-C7 -177°; C5-C6-C7-C8 -115°; C5-C6-C9-C10 -54°, 3.30
- 5: C1-C2-C3-F4 5°; C2-C3-C5-C6 -175°; C3-C5-C6-C7 72°; C5-C6-C7-C8 12°; C5-C6-C9-C10 -77°, 3.36

### O=C(NCO)NCc1ccccc1

- 1: O1-C2-N3-C4 7°; C2-N3-C4-O5 63°; N3-C4-O5-H17 -67°; O1-C2-N6-C7 9°; C2-N6-C7-C8 88°; hydrogen bond O5-H···O1 2.26 Å, 0.00
- 2: O1-C2-N3-C4 -8°; C2-N3-C4-O5 -62°; N3-C4-O5-H17 67°; O1-C2-N6-C7 -164°; C2-N6-C7-C8 -75°; hydrogen bond O5-H···O1 2.24 Å, 2.20
- 3: O1-C2-N3-C4 -7°; C2-N3-C4-O5 -63°; N3-C4-O5-H17 67°; O1-C2-N6-C7 -8°; C2-N6-C7-C8 168°; hydrogen bond O5-H···O1 2.26 Å, 3.22
- 4: O1-C2-N3-C4 7°; C2-N3-C4-O5 63°; N3-C4-O5-H17 -67°; O1-C2-N6-C7 8°; C2-N6-C7-C8 180°; hydrogen bond O5-H···O1 2.26 Å, 3.73
- 5: O1-C2-N3-C4 -160°; C2-N3-C4-O5 -75°; N3-C4-O5-H17 -54°; O1-C2-N6-C7 -10°; C2-N6-C7-C8 -86°; hydrogen bond N6-H···O5 2.17 Å, 7.11